# Computed geometry and vibrations (isolated molecules, Å, at the energy minimum)

## C=C(C)[C@@H]1CC[C@@H](c2ccncc2)C1, C13H17N

Frequencies (harmonic, cm-1): 26, 33, 58, 107, 162, 176, 200, 224, 274, 306, 350, 378, 385, 470, 515, 548, 565, 590, 624, 679, 723, 759, 780, 830, 839, 881, 884, 914, 928, 937, 952, 975, 981, 1003, 1009, 1012, 1022, 1026, 1070, 1090, 1097, 1108, 1128, 1152, 1196, 1232, 1243, 1250, 1270, 1277, 1286, 1314, 1326, 1327, 1337, 1351, 1392, 1403, 1418, 1448, 1451, 1489, 1495, 1499, 1502, 1513, 1531, 1609, 1648, 1702, 2982, 3028, 3035, 3043, 3046, 3061, 3087, 3100, 3105, 3109, 3127, 3149, 3165, 3168, 3183, 3188, 3236
Zero-point energy: 7.383 eV
Entropy at 298.15 K (vibrations below 60 cm^-1 counted as 60): 470.2 J/(mol K)
Rotational constants (GHz): 1.731, 0.337, 0.310

31
C13H17N
C 2.0776 -3.9347 -0.2287
H 0.2765 2.4857 -1.6552
C 0.9946 -1.7903 -0.3057
H 0.8234 0.0853 -2.7181
H -1.1135 1.4631 -2.0347
H 0.3319 1.5941 0.6350
C -0.8850 -0.1133 0.1699
H 1.7940 -0.4289 1.1691
C 1.8420 -1.4215 0.7398
H -0.6376 -1.3766 -1.5744
H 1.6753 0.5166 -1.2417
C 2.7555 -2.3392 1.2358
H -1.0903 2.2032 2.6534
C -1.9866 2.0817 2.0417
C -2.3089 3.1747 -0.1569
H 0.5015 -3.4388 -1.5987
H -2.7337 2.7968 2.3786
C -0.2095 1.5384 -1.4250
C 0.6868 0.3288 -1.6656
C 1.1290 -3.0862 -0.7910
H 2.1897 -4.9454 -0.6003
H 3.4168 -2.0639 2.0476
C -0.5741 1.3918 0.0483
H -2.0796 3.3247 -1.2018
C 0.0036 -0.8226 -0.8882
H -2.3648 1.0754 2.2286
N 2.8886 -3.5862 0.7708
C -1.6640 2.2739 0.5879
H -3.0892 3.7890 0.2716
H -0.7116 -0.5004 1.1727
H -1.9386 -0.2754 -0.0650

## C=C[C@@H]1CC[C@@H](Br)C1, C7H11Br

Frequencies (harmonic, cm-1): 40, 89, 109, 237, 280, 311, 344, 436, 543, 626, 676, 718, 800, 854, 920, 936, 949, 957, 993, 1010, 1020, 1079, 1089, 1136, 1163, 1206, 1252, 1257, 1286, 1304, 1319, 1326, 1332, 1347, 1366, 1465, 1478, 1489, 1508, 1693, 3021, 3040, 3067, 3068, 3112, 3122, 3125, 3128, 3138, 3146, 3237
Zero-point energy: 4.473 eV
Entropy at 298.15 K (vibrations below 60 cm^-1 counted as 60): 387.7 J/(mol K)
Rotational constants (GHz): 2.820, 0.740, 0.671

19
C7H11Br
H 0.6518 -0.1784 -2.0169
C -0.7592 0.6564 0.7686
H -0.1129 0.8582 1.6293
C 0.3739 -1.5995 0.8305
Br -2.0591 1.7544 -1.5310
H 0.3678 -3.5876 1.5337
C -0.6454 1.8430 -0.1696
H -1.7671 0.4801 1.1363
H -1.0024 -0.9514 -0.6327
H 1.4636 2.0154 -0.1166
C 0.8506 0.1207 -0.9901
H 1.8594 -0.2110 -0.7473
H 0.8257 2.1995 -1.7477
H -0.7866 2.8103 0.3006
H -0.9154 -3.1661 0.2717
C -0.1943 -0.5253 -0.0377
C -0.0798 -2.8507 0.8828
C 0.7139 1.6447 -0.8198
H 1.2156 -1.3128 1.4558